Dissociation curves (computed, gas phase, molecules kept rigid in the shapes that they have in contact, zero with the same shapes far apart, machine-learned potential, ±0.4 kJ/mol):

**C=CCCC=S and O=c1cccc[nH]1, S···H**

{"distance_angstrom": 2.00, "interaction_energy_kj_per_mol": -22.7}
{"distance_angstrom": 2.20, "interaction_energy_kj_per_mol": -40.9}
{"distance_angstrom": 2.40, "interaction_energy_kj_per_mol": -45.0}
{"distance_angstrom": 2.60, "interaction_energy_kj_per_mol": -42.8}
{"distance_angstrom": 2.80, "interaction_energy_kj_per_mol": -38.0}
{"distance_angstrom": 3.10, "interaction_energy_kj_per_mol": -30.0}
{"distance_angstrom": 3.40, "interaction_energy_kj_per_mol": -23.1}
{"distance_angstrom": 3.90, "interaction_energy_kj_per_mol": -14.8}
{"distance_angstrom": 4.40, "interaction_energy_kj_per_mol": -9.8}
{"distance_angstrom": 5.40, "interaction_energy_kj_per_mol": -4.7}
{"distance_angstrom": 6.40, "interaction_energy_kj_per_mol": -2.5}
{"distance_angstrom": 8.40, "interaction_energy_kj_per_mol": -1.0}

**N=C=NC[SiH3] and COC, H···O**

{"distance_angstrom": 1.51, "interaction_energy_kj_per_mol": -6.4}
{"distance_angstrom": 1.71, "interaction_energy_kj_per_mol": -21.5}
{"distance_angstrom": 1.91, "interaction_energy_kj_per_mol": -24.7}
{"distance_angstrom": 2.11, "interaction_energy_kj_per_mol": -23.1}
{"distance_angstrom": 2.31, "interaction_energy_kj_per_mol": -19.8}
{"distance_angstrom": 2.61, "interaction_energy_kj_per_mol": -14.7}
{"distance_angstrom": 2.91, "interaction_energy_kj_per_mol": -10.7}
{"distance_angstrom": 3.41, "interaction_energy_kj_per_mol": -6.3}
{"distance_angstrom": 3.91, "interaction_energy_kj_per_mol": -3.9}
{"distance_angstrom": 4.91, "interaction_energy_kj_per_mol": -1.7}
{"distance_angstrom": 5.91, "interaction_energy_kj_per_mol": -0.9}
{"distance_angstrom": 7.91, "interaction_energy_kj_per_mol": -0.3}

**C[SiH2]CCO and CC#N, O···C**

{"distance_angstrom": 2.67, "interaction_energy_kj_per_mol": -13.0}
{"distance_angstrom": 2.87, "interaction_energy_kj_per_mol": -23.0}
{"distance_angstrom": 3.07, "interaction_energy_kj_per_mol": -25.2}
{"distance_angstrom": 3.27, "interaction_energy_kj_per_mol": -23.9}
{"distance_angstrom": 3.47, "interaction_energy_kj_per_mol": -21.3}
{"distance_angstrom": 3.77, "interaction_energy_kj_per_mol": -17.0}
{"distance_angstrom": 4.07, "interaction_energy_kj_per_mol": -13.3}
{"distance_angstrom": 4.57, "interaction_energy_kj_per_mol": -8.7}
{"distance_angstrom": 5.07, "interaction_energy_kj_per_mol": -5.9}
{"distance_angstrom": 6.07, "interaction_energy_kj_per_mol": -2.9}
{"distance_angstrom": 7.07, "interaction_energy_kj_per_mol": -1.6}
{"distance_angstrom": 9.07, "interaction_energy_kj_per_mol": -0.6}

**c1cc[nH+]cc1 and C=CC=O, H···O**

{"distance_angstrom": 1.28, "interaction_energy_kj_per_mol": -45.1}
{"distance_angstrom": 1.48, "interaction_energy_kj_per_mol": -81.7}
{"distance_angstrom": 1.68, "interaction_energy_kj_per_mol": -89.5}
{"distance_angstrom": 1.88, "interaction_energy_kj_per_mol": -85.4}
{"distance_angstrom": 2.08, "interaction_energy_kj_per_mol": -77.2}
{"distance_angstrom": 2.38, "interaction_energy_kj_per_mol": -64.0}
{"distance_angstrom": 2.68, "interaction_energy_kj_per_mol": -52.8}
{"distance_angstrom": 3.18, "interaction_energy_kj_per_mol": -39.4}
{"distance_angstrom": 3.68, "interaction_energy_kj_per_mol": -30.6}
{"distance_angstrom": 4.68, "interaction_energy_kj_per_mol": -20.3}
{"distance_angstrom": 5.68, "interaction_energy_kj_per_mol": -14.5}
{"distance_angstrom": 7.68, "interaction_energy_kj_per_mol": -8.6}

**N#CCN and C=O, C···O**

{"distance_angstrom": 2.71, "interaction_energy_kj_per_mol": -16.8}
{"distance_angstrom": 2.91, "interaction_energy_kj_per_mol": -24.7}
{"distance_angstrom": 3.11, "interaction_energy_kj_per_mol": -26.6}
{"distance_angstrom": 3.31, "interaction_energy_kj_per_mol": -25.5}
{"distance_angstrom": 3.51, "interaction_energy_kj_per_mol": -23.0}
{"distance_angstrom": 3.81, "interaction_energy_kj_per_mol": -18.7}
{"distance_angstrom": 4.11, "interaction_energy_kj_per_mol": -14.7}
{"distance_angstrom": 4.61, "interaction_energy_kj_per_mol": -9.7}
{"distance_angstrom": 5.11, "interaction_energy_kj_per_mol": -6.4}
{"distance_angstrom": 6.11, "interaction_energy_kj_per_mol": -3.0}
{"distance_angstrom": 7.11, "interaction_energy_kj_per_mol": -1.6}
{"distance_angstrom": 9.11, "interaction_energy_kj_per_mol": -0.6}

**CO[C@@H](C)N=O and CO, O···H**

{"distance_angstrom": 1.57, "interaction_energy_kj_per_mol": -8.6}
{"distance_angstrom": 1.77, "interaction_energy_kj_per_mol": -23.9}
{"distance_angstrom": 1.97, "interaction_energy_kj_per_mol": -27.3}
{"distance_angstrom": 2.17, "interaction_energy_kj_per_mol": -25.6}
{"distance_angstrom": 2.37, "interaction_energy_kj_per_mol": -22.2}
{"distance_angstrom": 2.67, "interaction_energy_kj_per_mol": -16.8}
{"distance_angstrom": 2.97, "interaction_energy_kj_per_mol": -12.4}
{"distance_angstrom": 3.47, "interaction_energy_kj_per_mol": -7.4}
{"distance_angstrom": 3.97, "interaction_energy_kj_per_mol": -4.6}
{"distance_angstrom": 4.97, "interaction_energy_kj_per_mol": -2.1}
{"distance_angstrom": 5.97, "interaction_energy_kj_per_mol": -1.0}
{"distance_angstrom": 7.97, "interaction_energy_kj_per_mol": -0.4}